# Computed conformers (gas phase, atoms numbered as in the SMILES, hydrogens last, ±0.1 kcal/mol)

## CC(=O)N[C@@H](CN)CN(C)C

conformer,shape,ΔE (kcal/mol)
1,C1-C2-N4-C5 -180°; C2-N4-C5-C6 145°; N4-C5-C6-N7 60°; C5-C6-N7-H19 79°; N4-C5-C8-N9 -171°,0.00
2,C1-C2-N4-C5 172°; C2-N4-C5-C6 62°; N4-C5-C6-N7 -101°; C5-C6-N7-H19 -177°; N4-C5-C8-N9 46°; hydrogen bond N7-H···O3 2.10 Å,0.79
3,C1-C2-N4-C5 168°; C2-N4-C5-C6 77°; N4-C5-C6-N7 55°; C5-C6-N7-H19 -56°; N4-C5-C8-N9 45°,1.17
4,C1-C2-N4-C5 177°; C2-N4-C5-C6 101°; N4-C5-C6-N7 -62°; C5-C6-N7-H19 -51°; N4-C5-C8-N9 -53°,2.47
5,C1-C2-N4-C5 -169°; C2-N4-C5-C6 162°; N4-C5-C6-N7 -51°; C5-C6-N7-H19 -69°; N4-C5-C8-N9 -78°,2.99

## O=C(COc1ccccc1)/N=C/c1cccs1

conformer,shape,ΔE (kcal/mol)
1,O1-C2-C3-O4 -150°; C2-C3-O4-C5 63°; C3-O4-C5-C6 8°; O1-C2-N11-C12 61°; N11-C12-C13-C14 180°,0.00
2,O1-C2-C3-O4 -1°; C2-C3-O4-C5 76°; C3-O4-C5-C6 179°; O1-C2-N11-C12 9°; N11-C12-C13-C14 179°,1.09
3,O1-C2-C3-O4 -152°; C2-C3-O4-C5 62°; C3-O4-C5-C6 11°; O1-C2-N11-C12 63°; N11-C12-C13-C14 -1°,1.39
4,O1-C2-C3-O4 -6°; C2-C3-O4-C5 -178°; C3-O4-C5-C6 179°; O1-C2-N11-C12 28°; N11-C12-C13-C14 -179°,1.52
5,O1-C2-C3-O4 0°; C2-C3-O4-C5 -179°; C3-O4-C5-C6 179°; O1-C2-N11-C12 -1°; N11-C12-C13-C14 180°,1.66

## O=C(COc1ccccc1)/N=C\c1cccs1

conformer,shape,ΔE (kcal/mol)
1,O1-C2-C3-O4 127°; C2-C3-O4-C5 -79°; C3-O4-C5-C6 -4°; O1-C2-N11-C12 -92°; N11-C12-C13-C14 26°,0.00
2,O1-C2-C3-O4 13°; C2-C3-O4-C5 73°; C3-O4-C5-C6 9°; O1-C2-N11-C12 -73°; N11-C12-C13-C14 20°,1.01
3,O1-C2-C3-O4 155°; C2-C3-O4-C5 -178°; C3-O4-C5-C6 -2°; O1-C2-N11-C12 -98°; N11-C12-C13-C14 16°,1.30
4,O1-C2-C3-O4 -160°; C2-C3-O4-C5 176°; C3-O4-C5-C6 4°; O1-C2-N11-C12 100°; N11-C12-C13-C14 -16°,1.32

## O=N[C@@H](CCl)c1ccc(F)cc1

conformer,shape,ΔE (kcal/mol)
1,O1-N2-C3-C4 128°; N2-C3-C4-Cl5 -66°; N2-C3-C6-C7 121°,0.00
2,O1-N2-C3-C4 -21°; N2-C3-C4-Cl5 -68°; N2-C3-C6-C7 -61°,0.46
3,O1-N2-C3-C4 -12°; N2-C3-C4-Cl5 -172°; N2-C3-C6-C7 119°,0.63
4,O1-N2-C3-C4 81°; N2-C3-C4-Cl5 62°; N2-C3-C6-C7 -39°,2.03
5,O1-N2-C3-C4 124°; N2-C3-C4-Cl5 57°; N2-C3-C6-C7 56°,3.50

## C=C(/C=C/c1ccc(F)cc1)c1ccc(F)cc1

conformer,shape,ΔE (kcal/mol)
1,C1-C2-C3-C4 172°; C3-C4-C5-C6 -173°; C1-C2-C12-C13 123°,0.00
2,C1-C2-C3-C4 179°; C3-C4-C5-C6 4°; C1-C2-C12-C13 90°,0.52
3,C1-C2-C3-C4 -38°; C3-C4-C5-C6 168°; C1-C2-C12-C13 148°,1.46
4,C1-C2-C3-C4 41°; C3-C4-C5-C6 19°; C1-C2-C12-C13 32°,1.50
5,C1-C2-C3-C4 37°; C3-C4-C5-C6 172°; C1-C2-C12-C13 -148°,1.63

## CC(=O)NCNC(=O)c1cccc(CO)c1

conformer,shape,ΔE (kcal/mol)
1,C1-C2-N4-C5 172°; C2-N4-C5-N6 -68°; N4-C5-N6-C7 -68°; C5-N6-C7-O8 -8°; N6-C7-C9-C10 -162°,0.00
2,C1-C2-N4-C5 172°; C2-N4-C5-N6 -69°; N4-C5-N6-C7 -67°; C5-N6-C7-O8 -7°; N6-C7-C9-C10 -162°,0.09
3,C1-C2-N4-C5 -174°; C2-N4-C5-N6 66°; N4-C5-N6-C7 72°; C5-N6-C7-O8 11°; N6-C7-C9-C10 24°,0.40
4,C1-C2-N4-C5 -171°; C2-N4-C5-N6 71°; N4-C5-N6-C7 68°; C5-N6-C7-O8 7°; N6-C7-C9-C10 163°,0.57
5,C1-C2-N4-C5 -172°; C2-N4-C5-N6 65°; N4-C5-N6-C7 71°; C5-N6-C7-O8 12°; N6-C7-C9-C10 29°,0.89